**Reaction energies (calculated, gas phase, 298.15 K, ±1.3 to 4 kJ/mol)**

reaction	type	heat of reaction (kJ/mol)	Gibbs energy of reaction (kJ/mol)
CC(=O)Oc1nc(S(C)(=O)=O)cs1 + chlorine (ClCl) -> CS(=O)(=O)c1csc(OC(=O)CCl)n1 + hydrogen chloride (Cl)	chlorination of a saturated carbon	-89	-84
CC(=O)Oc1nc(S(C)(=O)=O)cs1 + methane (C) -> ethane (CC) + CS(=O)(=O)c1csc(OC=O)n1	exchange of groups with methane	46	44
COCC=NC(C)=O + methane (C) -> ethane (CC) + COCC=NC=O	exchange of groups with methane	44	41
COCC=NC(C)=O + methane (C) -> CC=NC(C)=O + dimethyl ether (COC)	exchange of groups with methane	10	5
NCO + chlorine (ClCl) -> NC(O)Cl + hydrogen chloride (Cl)	chlorination of a saturated carbon	-146	-144
NCO -> formamide (NC=O) + hydrogen ([H][H])	loss of hydrogen from the alcohol	10	-27
CC(COc1ccccc1)OC(=O)CBr + methane (C) -> CC(C)OC(=O)CBr + anisole (COc1ccccc1)	exchange of groups with methane	17	3
CC(COc1ccccc1)OC(=O)CBr + chlorine (ClCl) -> CC(Cl)(COc1ccccc1)OC(=O)CBr + hydrogen chloride (Cl)	chlorination of a saturated carbon	-119	-114